Deprotonation enthalpies, computed (isolated molecules, 298.15 K, machine-learned potential, ±0.02 eV)

C#CCC=CC=CC=O:

ion formed: atom, deprotonation enthalpy (eV)
- [C-]#CCC=CC=CC=O: C, 16.073

CC(=O)NC=CC=CC=O:

- CC(=O)[N-]C=CC=CC=O: N, 14.419
- [CH2-]C(=O)NC=CC=CC=O: C, 15.199